Geometry and vibrations, calculated (gas phase, Å, at the energy minimum)

O=C(CC(F)F)SCCl, C4H5ClF2OS

14
C4H5ClF2OS
O 0.4989 -0.8284 0.9379
C 0.2304 -0.0958 0.0206
C 0.0117 1.3901 0.1927
C -0.8465 1.6614 1.4027
F -2.1066 1.2107 1.1717
F -0.9286 3.0003 1.6022
S 0.0659 -0.6380 -1.6604
C 0.5198 -2.3524 -1.4334
Cl 2.2702 -2.6364 -1.5518
H 0.9873 1.8527 0.3437
H -0.4557 1.8360 -0.6839
H -0.4791 1.1925 2.3117
H 0.0330 -2.9310 -2.2097
H 0.1992 -2.6615 -0.4441

Frequencies (harmonic, cm-1): 22, 47, 51, 83, 151, 247, 258, 330, 378, 466, 506, 551, 575, 703, 775, 787, 855, 894, 1019, 1091, 1131, 1156, 1193, 1240, 1268, 1329, 1405, 1431, 1438, 1459, 1755, 3071, 3107, 3125, 3140, 3186
Zero-point energy: 240.6 kJ/mol
Entropy at 298.15 K (vibrations below 60 cm^-1 counted as 60): 424.7 J/(mol K)
Rotational constants (GHz): 3.273, 0.452, 0.440

O=C(CC(F)F)SCc1ccc(F)cc1, C10H9F3OS

24
C10H9F3OS
O 1.8625 -0.0603 -0.4613
C 1.6073 -0.7468 0.5002
C 2.1687 -2.1422 0.6712
C 3.6326 -2.1696 0.3140
F 4.0826 -3.4496 0.3557
F 4.3384 -1.4661 1.2370
S 0.5515 -0.2503 1.8174
C 0.0008 1.3553 1.1726
C -1.1381 1.2430 0.2035
C -0.9182 1.3485 -1.1684
C -1.9747 1.2438 -2.0672
C -3.2457 1.0274 -1.5708
F -4.2709 0.9250 -2.4320
C -3.5015 0.9148 -0.2154
C -2.4360 1.0253 0.6671
H 2.0412 -2.5091 1.6883
H 1.6307 -2.8015 -0.0105
H 3.8485 -1.7537 -0.6666
H -0.2856 1.9231 2.0559
H 0.8701 1.8241 0.7172
H 0.0863 1.5035 -1.5350
H -1.8224 1.3273 -3.1327
H -4.5110 0.7491 0.1291
H -2.6174 0.9390 1.7306

Frequencies (harmonic, cm-1): 13, 27, 35, 57, 76, 107, 132, 190, 220, 287, 318, 370, 386, 420, 424, 465, 479, 510, 540, 555, 577, 644, 690, 748, 773, 794, 829, 854, 859, 878, 894, 959, 979, 1019, 1036, 1091, 1111, 1130, 1156, 1178, 1183, 1232, 1240, 1268, 1280, 1320, 1327, 1340, 1405, 1437, 1449, 1458, 1460, 1553, 1644, 1659, 1732, 3070, 3077, 3124, 3139, 3139, 3178, 3202, 3217, 3218
Zero-point energy: 455.5 kJ/mol
Entropy at 298.15 K (vibrations below 60 cm^-1 counted as 60): 507.3 J/(mol K)
Rotational constants (GHz): 1.266, 0.206, 0.193

O=C(CC1CC1)SCc1ccncc1, C11H13NOS

27
C11H13NOS
O -0.3422 0.9578 -1.9792
C 0.6316 0.3000 -1.7053
C 0.9182 -1.0569 -2.3022
C -0.0337 -2.0695 -1.7119
C 0.3978 -3.5011 -1.5900
C 0.2689 -2.6459 -0.3589
S 1.8402 0.8087 -0.5085
C 1.0193 2.2982 0.1157
C -0.0400 1.9776 1.1274
C -1.3906 2.0568 0.8085
C -2.3309 1.7392 1.7831
N -2.0202 1.3533 3.0220
C -0.7185 1.2784 3.3174
C 0.2951 1.5766 2.4187
H 0.7845 -0.9811 -3.3817
H 1.9489 -1.3500 -2.0953
H -1.0748 -1.8890 -1.9389
H 1.3936 -3.7511 -1.9249
H -0.3428 -4.2681 -1.7549
H -0.5569 -2.8349 0.3091
H 1.1784 -2.3196 0.1242
H 1.8118 2.9042 0.5514
H 0.6010 2.8173 -0.7435
H -1.7040 2.3440 -0.1845
H -3.3874 1.7968 1.5553
H -0.4780 0.9662 4.3256
H 1.3305 1.4919 2.7214

Frequencies (harmonic, cm-1): 15, 24, 41, 64, 87, 119, 167, 188, 258, 321, 328, 348, 384, 394, 491, 501, 575, 595, 677, 714, 727, 762, 776, 815, 831, 843, 845, 875, 886, 915, 952, 980, 1003, 1004, 1009, 1054, 1056, 1080, 1092, 1105, 1141, 1172, 1173, 1202, 1226, 1234, 1244, 1265, 1268, 1285, 1314, 1370, 1414, 1446, 1457, 1473, 1479, 1519, 1531, 1612, 1647, 1744, 3046, 3076, 3104, 3139, 3144, 3149, 3170, 3175, 3179, 3188, 3210, 3231, 3244
Zero-point energy: 575.3 kJ/mol
Entropy at 298.15 K (vibrations below 60 cm^-1 counted as 60): 489.6 J/(mol K)
Rotational constants (GHz): 0.930, 0.390, 0.341

O=C(CC1CCC1)SCB(O)O, C7H13BO3S

25
C7H13BO3S
O 1.2883 -1.0212 -0.3812
C 0.2427 -0.7536 0.1818
C -1.0521 -0.5627 -0.5675
C -0.9464 0.6351 -1.4956
C -2.2109 1.0917 -2.2537
C -1.7444 2.5498 -2.0464
C -0.8642 2.0500 -0.8795
S 0.1009 -0.5000 1.9091
C 1.8299 -0.6359 2.4344
B 2.3491 -2.1341 2.4343
O 2.5690 -2.7264 3.6398
O 2.5793 -2.8255 1.2929
H -1.2321 -1.4727 -1.1430
H -1.8773 -0.4248 0.1332
H -0.1214 0.4824 -2.1920
H -3.1068 0.8821 -1.6679
H -2.3551 0.7311 -3.2696
H -2.5009 3.2989 -1.8278
H -1.1349 2.8902 -2.8816
H 0.1198 2.4931 -0.7448
H -1.4056 2.0890 0.0669
H 2.4127 0.0040 1.7715
H 1.8467 -0.2101 3.4360
H 2.8690 -3.6321 3.5334
H 2.3447 -2.2980 0.5171

Frequencies (harmonic, cm-1): 20, 38, 56, 79, 111, 126, 159, 196, 212, 283, 329, 381, 396, 442, 506, 559, 574, 634, 645, 729, 752, 771, 774, 806, 813, 826, 894, 918, 938, 970, 983, 1037, 1040, 1074, 1117, 1126, 1134, 1160, 1198, 1200, 1225, 1259, 1262, 1269, 1276, 1303, 1328, 1384, 1389, 1435, 1461, 1476, 1484, 1491, 1518, 1700, 3042, 3052, 3054, 3063, 3071, 3074, 3099, 3117, 3119, 3131, 3136, 3705, 3850
Zero-point energy: 537.0 kJ/mol
Entropy at 298.15 K (vibrations below 60 cm^-1 counted as 60): 479.2 J/(mol K)
Rotational constants (GHz): 2.362, 0.338, 0.320

O=C(CC1CCC1)SCO, C7H12O2S

22
C7H12O2S
O 1.2064 -1.5660 0.3091
C 1.3397 -0.3791 0.0920
C 0.5764 0.3526 -0.9794
C -0.8208 0.6961 -0.4834
C -1.8253 -0.4483 -0.2223
C -2.9317 0.4608 -0.8021
C -1.8255 1.2837 -1.4984
S 2.4184 0.6430 1.0495
C 2.9276 -0.6278 2.2567
O 3.6713 -1.6616 1.6993
H 1.1091 1.2617 -1.2637
H 0.5074 -0.3055 -1.8465
H -0.7549 1.3438 0.3932
H -1.6192 -1.2945 -0.8776
H -1.9324 -0.8109 0.7967
H -3.6899 -0.0003 -1.4296
H -3.4201 1.0392 -0.0200
H -1.9319 2.3653 -1.5413
H -1.6238 0.9032 -2.5003
H 3.5482 -0.1078 2.9807
H 2.0158 -0.9853 2.7345
H 3.0550 -2.1623 1.1530

Frequencies (harmonic, cm-1): 24, 55, 61, 129, 145, 161, 217, 283, 338, 388, 426, 519, 564, 582, 648, 697, 716, 771, 800, 894, 913, 922, 939, 971, 984, 1040, 1072, 1097, 1124, 1168, 1203, 1216, 1222, 1258, 1264, 1270, 1278, 1293, 1328, 1336, 1384, 1429, 1479, 1481, 1484, 1492, 1518, 1713, 3045, 3051, 3057, 3062, 3066, 3072, 3106, 3117, 3125, 3138, 3144, 3773
Zero-point energy: 484.8 kJ/mol
Entropy at 298.15 K (vibrations below 60 cm^-1 counted as 60): 436.2 J/(mol K)
Rotational constants (GHz): 2.990, 0.519, 0.486